# Bond strengths, computed (gas phase, 298.15 K, ±2 kJ/mol)

## CC(=O)OCS(=O)(=O)NCF

bond: radicals formed; bond dissociation enthalpy (kJ/mol)
C-F: [CH2]NS(=O)(=O)COC(C)=O + [F]; 471.8
N-H: CC(=O)OCS(=O)(=O)[N]CF + [H]; 453.1
C-H: CC(=O)OCS(=O)(=O)N[CH]F + [H]; 424.2
C-O: C[C]=O + [O]CS(=O)(=O)NCF; 420.3
C-H: CC(=O)O[CH]S(=O)(=O)NCF + [H]; 418.2
C-H: [CH2]C(=O)OCS(=O)(=O)NCF + [H]; 413.7
C-N: CC(=O)OCS([NH])(=O)=O + [CH2]F; 410.8
C-C: [CH3] + O=[C]OCS(=O)(=O)NCF; 406.3
C-O: CC([O])=O + [CH2]S(=O)(=O)NCF; 368.0
N-S: CC(=O)OC[S](=O)=O + [NH]CF; 317.8
C-S: [CH2]OC(C)=O + O=[S](=O)NCF; 302.3

## c1ccc(CC2SSCC2OCc2ccc3cccnc3c2)cc1

C-H: [c]1c(COC2CSSC2Cc2ccccc2)ccc2cccnc12 + [H]; 481.0
C-H: [c]1cc2cccnc2cc1COC1CSSC1Cc1ccccc1 + [H]; 475.8
C-H: [c]1ccc(CC2SSCC2OCc2ccc3cccnc3c2)cc1 + [H]; 474.9
C-H: [c]1cnc2cc(COC3CSSC3Cc3ccccc3)ccc2c1 + [H]; 474.2
C-H: [c]1cccc(CC2SSCC2OCc2ccc3cccnc3c2)c1 + [H]; 472.2
C-H: [c]1cc(COC2CSSC2Cc2ccccc2)cc2ncccc12 + [H]; 471.3
C-H: [c]1ccccc1CC1SSCC1OCc1ccc2cccnc2c1 + [H]; 470.5
C-H: [c]1ccnc2cc(COC3CSSC3Cc3ccccc3)ccc12 + [H]; 469.9
C-H: [c]1ccc2ccc(COC3CSSC3Cc3ccccc3)cc2n1 + [H]; 443.3
C-C: [c]1ccccc1 + [CH2]C1SSCC1OCc1ccc2cccnc2c1; 438.7
C-C: [CH2]OC1CSSC1Cc1ccccc1 + [c]1ccc2cccnc2c1; 429.7
C-H: c1ccc(CC2SSC[C]2OCc2ccc3cccnc3c2)cc1 + [H]; 396.3
C-H: c1ccc(C[C]2SSCC2OCc2ccc3cccnc3c2)cc1 + [H]; 390.8
C-H: [CH]1SSC(Cc2ccccc2)C1OCc1ccc2cccnc2c1 + [H]; 385.0
C-H: [CH](OC1CSSC1Cc1ccccc1)c1ccc2cccnc2c1 + [H]; 369.0
C-H: [CH](c1ccccc1)C1SSCC1OCc1ccc2cccnc2c1 + [H]; 369.0
C-O: [CH]1CSSC1Cc1ccccc1 + [O]Cc1ccc2cccnc2c1; 366.4
C-O: [O]C1CSSC1Cc1ccccc1 + [CH2]c1ccc2cccnc2c1; 322.4
C-C: [CH2]c1ccccc1 + [CH]1SSCC1OCc1ccc2cccnc2c1; 301.8

## OCc1cc2cccc(Br)c2[nH]1

C-H: OCc1[c]c2cccc(Br)c2[nH]1 + [H]; 501.7
C-H: OCc1cc2cc[c]c(Br)c2[nH]1 + [H]; 478.1
C-H: OCc1cc2[c]ccc(Br)c2[nH]1 + [H]; 475.2
C-H: OCc1cc2c[c]cc(Br)c2[nH]1 + [H]; 473.4
C-C: [CH2]O + Brc1cccc2c[c][nH]c12; 451.7
O-H: [O]Cc1cc2cccc(Br)c2[nH]1 + [H]; 442.3
N-H: OCC1=Cc2cccc(Br)c2[N]1 + [H]; 387.8
C-Br: OCc1cc2ccc[c]c2[nH]1 + [Br]; 352.9
C-H: O[CH]c1cc2cccc(Br)c2[nH]1 + [H]; 345.0
C-O: [OH] + [CH2]c1cc2cccc(Br)c2[nH]1; 331.3